# Electron affinities of radicals, computed (gas phase, 298.15 K, machine-learned potential, ±2 kJ/mol)

radical: anion, electron affinity (kJ/mol)
- [C]#Cc1ccc2ccc(Cl)cc2n1: [C-]#Cc1ccc2ccc(Cl)cc2n1, 355
- CC(C)(C)c1ccc(C[O])o1: CC(C)(C)c1ccc(C[O-])o1, 206
- COC(=O)[CH]C(=O)N(C)C[N+](=O)[O-]: COC(=O)[CH-]C(=O)N(C)C[N+](=O)[O-], 294
- [C-]#[N+]Cc1ccc([NH])cc1: [C-]#[N+]Cc1ccc([NH-])cc1, 200
- [C]#CC(Cc1ccccc1)C(=O)NCC=C: [C-]#CC(Cc1ccccc1)C(=O)NCC=C, 350
- C#C[C](Cc1ccccc1)C(=O)NCC=C: C#C[C-](Cc1ccccc1)C(=O)NCC=C, 196
- C#CC(Cc1ccccc1)C(=O)[N]CC=C: C#CC(Cc1ccccc1)C(=O)[N-]CC=C, 304